Conformers, calculated (gas phase, atoms numbered as in the SMILES, hydrogens last, from a machine-learned potential, ±0.1 kcal/mol):

CC(=O)C[C@@H]1CC[C@@H]1N(C)C:

| conformer | shape | relative energy (kcal/mol) |
| --- | --- | --- |
| 1 | C1-C2-C4-C5 -84°; C2-C4-C5-C6 -72°; C7-C8-N9-C10 59° | 0.00 |
| 2 | C1-C2-C4-C5 130°; C2-C4-C5-C6 53°; C7-C8-N9-C10 57° | 0.90 |
| 3 | C1-C2-C4-C5 -172°; C2-C4-C5-C6 -168°; C7-C8-N9-C10 57° | 2.23 |
| 4 | C1-C2-C4-C5 180°; C2-C4-C5-C6 -167°; C7-C8-N9-C10 57° | 2.26 |
| 5 | C1-C2-C4-C5 167°; C2-C4-C5-C6 -62°; C7-C8-N9-C10 178° | 2.62 |

CC(=O)C[C@@H]1CC[C@H]1N(C)C:

| conformer | shape | relative energy (kcal/mol) |
| --- | --- | --- |
| 1 | C1-C2-C4-C5 179°; C2-C4-C5-C6 -70°; C7-C8-N9-C10 -68° | 0.00 |
| 2 | C1-C2-C4-C5 91°; C2-C4-C5-C6 -76°; C7-C8-N9-C10 169° | 0.74 |
| 3 | C1-C2-C4-C5 -104°; C2-C4-C5-C6 179°; C7-C8-N9-C10 -68° | 0.78 |
| 4 | C1-C2-C4-C5 73°; C2-C4-C5-C6 179°; C7-C8-N9-C10 -67° | 1.20 |
| 5 | C1-C2-C4-C5 174°; C2-C4-C5-C6 58°; C7-C8-N9-C10 -69° | 1.25 |

CC(=O)C[C@@H]1CC[C@@H]1NC(C)=O:

| conformer | shape | relative energy (kcal/mol) |
| --- | --- | --- |
| 1 | C1-C2-C4-C5 53°; C2-C4-C5-C6 172°; C7-C8-N9-C10 174°; C8-N9-C10-C11 172° | 0.00 |
| 2 | C1-C2-C4-C5 159°; C2-C4-C5-C6 -180°; C7-C8-N9-C10 60°; C8-N9-C10-C11 173°; hydrogen bond N9-H···O3 2.04 Å | 1.30 |
| 3 | C1-C2-C4-C5 -110°; C2-C4-C5-C6 38°; C7-C8-N9-C10 140°; C8-N9-C10-C11 179°; hydrogen bond N9-H···O3 2.07 Å | 1.59 |
| 4 | C1-C2-C4-C5 -176°; C2-C4-C5-C6 -75°; C7-C8-N9-C10 -176°; C8-N9-C10-C11 -176° | 2.59 |

CC(=O)C[C@@H]1CC[C@H]1[Si](C)(C)C:

| conformer | shape | relative energy (kcal/mol) |
| --- | --- | --- |
| 1 | C1-C2-C4-C5 -164°; C2-C4-C5-C6 -179°; C7-C8-Si9-C10 -167° | 0.00 |
| 2 | C1-C2-C4-C5 -174°; C2-C4-C5-C6 172°; C7-C8-Si9-C10 172° | 0.70 |
| 3 | C1-C2-C4-C5 176°; C2-C4-C5-C6 -70°; C7-C8-Si9-C10 55° | 0.90 |
| 4 | C1-C2-C4-C5 83°; C2-C4-C5-C6 168°; C7-C8-Si9-C10 48° | 1.10 |
| 5 | C1-C2-C4-C5 178°; C2-C4-C5-C6 -74°; C7-C8-Si9-C10 50° | 1.28 |

CC(=O)C[C@@H]1CC[C@@H]1c1ccc(F)cc1:

| conformer | shape | relative energy (kcal/mol) |
| --- | --- | --- |
| 1 | C1-C2-C4-C5 -165°; C2-C4-C5-C6 173°; C7-C8-C9-C10 -19° | 0.00 |
| 2 | C1-C2-C4-C5 -144°; C2-C4-C5-C6 180°; C7-C8-C9-C10 180° | 0.20 |
| 3 | C1-C2-C4-C5 177°; C2-C4-C5-C6 -75°; C7-C8-C9-C10 -168° | 1.57 |
| 4 | C1-C2-C4-C5 176°; C2-C4-C5-C6 -71°; C7-C8-C9-C10 -20° | 1.85 |

CC(=O)C[C@@H]1CC[C@H]1c1ccc(F)cc1:

| conformer | shape | relative energy (kcal/mol) |
| --- | --- | --- |
| 1 | C1-C2-C4-C5 65°; C2-C4-C5-C6 163°; C7-C8-C9-C10 37° | 0.00 |
| 2 | C1-C2-C4-C5 170°; C2-C4-C5-C6 -73°; C7-C8-C9-C10 53° | 0.46 |
| 3 | C1-C2-C4-C5 178°; C2-C4-C5-C6 -71°; C7-C8-C9-C10 -128° | 0.47 |
| 4 | C1-C2-C4-C5 -86°; C2-C4-C5-C6 -68°; C7-C8-C9-C10 48° | 1.23 |
| 5 | C1-C2-C4-C5 -129°; C2-C4-C5-C6 -176°; C7-C8-C9-C10 -75° | 1.28 |